Molecules relaxed and distorted, calculated positions (Å). Atoms in the order of the SMILES, hydrogens last

CC(=O)CC(=O)C[C@@H](O)S

2.852 eV higher:
| atom | x (Å) | y (Å) | z (Å) |
| --- | --- | --- | --- |
| C1 | -2.325 | 1.180 | 0.424 |
| C2 | -0.966 | 1.573 | 0.703 |
| O3 | -0.309 | 2.359 | 0.169 |
| C4 | -0.261 | 0.638 | 1.641 |
| C5 | 0.411 | -0.543 | 0.776 |
| O6 | -0.049 | -1.561 | 1.062 |
| C7 | 1.513 | -0.302 | -0.026 |
| C8 | 1.438 | -1.093 | -1.464 |
| O9 | 1.424 | -2.334 | -1.218 |
| S10 | -0.030 | -0.408 | -2.204 |
| H11 | -2.916 | 1.380 | 1.365 |
| H12 | -2.843 | 1.780 | -0.386 |
| H13 | -2.498 | 0.204 | 0.142 |
| H14 | 0.724 | 1.266 | 1.957 |
| H15 | -0.842 | 0.342 | 2.461 |
| H16 | 1.633 | 0.755 | -0.315 |
| H17 | 2.422 | -0.511 | 0.458 |
| H18 | 2.326 | -0.946 | -1.884 |
| H19 | 0.756 | -2.528 | -0.435 |
| H20 | 0.014 | -1.524 | -3.154 |

Relaxed:
| atom | x (Å) | y (Å) | z (Å) |
| --- | --- | --- | --- |
| C1 | -2.354 | 1.240 | 0.461 |
| C2 | -0.904 | 1.563 | 0.674 |
| O3 | -0.330 | 2.458 | 0.097 |
| C4 | -0.147 | 0.653 | 1.639 |
| C5 | 0.399 | -0.522 | 0.857 |
| O6 | -0.083 | -1.630 | 0.981 |
| C7 | 1.552 | -0.244 | -0.084 |
| C8 | 1.468 | -1.049 | -1.378 |
| O9 | 1.442 | -2.425 | -1.167 |
| S10 | -0.007 | -0.433 | -2.296 |
| H11 | -2.898 | 1.370 | 1.397 |
| H12 | -2.771 | 1.884 | -0.307 |
| H13 | -2.452 | 0.193 | 0.171 |
| H14 | 0.676 | 1.230 | 2.060 |
| H15 | -0.800 | 0.270 | 2.419 |
| H16 | 1.606 | 0.823 | -0.299 |
| H17 | 2.468 | -0.530 | 0.440 |
| H18 | 2.340 | -0.844 | -1.991 |
| H19 | 0.785 | -2.587 | -0.477 |
| H20 | 0.010 | -1.421 | -3.197 |

c1csc([C@@H]2C[C@H]2c2ccncc2)c1

Relaxed:
| atom | x (Å) | y (Å) | z (Å) |
| --- | --- | --- | --- |
| C1 | -3.691 | -2.347 | 0.250 |
| C2 | -2.890 | -3.167 | -0.492 |
| S3 | -1.299 | -2.547 | -0.612 |
| C4 | -1.685 | -1.169 | 0.347 |
| C5 | -0.646 | -0.173 | 0.681 |
| C6 | -0.957 | 1.300 | 0.598 |
| C7 | -0.029 | 0.672 | -0.404 |
| C8 | 1.432 | 0.954 | -0.370 |
| C9 | 2.361 | -0.084 | -0.322 |
| C10 | 3.716 | 0.218 | -0.314 |
| N11 | 4.201 | 1.462 | -0.351 |
| C12 | 3.307 | 2.451 | -0.398 |
| C13 | 1.931 | 2.252 | -0.409 |
| C14 | -2.997 | -1.201 | 0.731 |
| H15 | -4.732 | -2.551 | 0.444 |
| H16 | -3.152 | -4.089 | -0.981 |
| H17 | 0.034 | -0.455 | 1.474 |
| H18 | -1.943 | 1.582 | 0.258 |
| H19 | -0.522 | 1.940 | 1.351 |
| H20 | -0.443 | 0.520 | -1.393 |
| H21 | 2.031 | -1.113 | -0.285 |
| H22 | 4.449 | -0.578 | -0.274 |
| H23 | 3.711 | 3.455 | -0.425 |
| H24 | 1.258 | 3.098 | -0.444 |
| H25 | -3.444 | -0.431 | 1.340 |

11.014 eV higher:
| atom | x (Å) | y (Å) | z (Å) |
| --- | --- | --- | --- |
| C1 | -3.710 | -2.192 | 0.186 |
| C2 | -2.941 | -3.062 | -0.367 |
| S3 | -1.260 | -2.411 | -0.668 |
| C4 | -1.630 | -1.191 | 0.312 |
| C5 | -0.712 | -0.173 | 0.463 |
| C6 | -0.977 | 1.192 | 0.772 |
| C7 | -0.054 | 0.489 | -0.404 |
| C8 | 1.421 | 0.929 | -0.355 |
| C9 | 2.486 | -0.018 | -0.518 |
| C10 | 3.571 | 0.192 | -0.396 |
| N11 | 4.283 | 1.519 | -0.481 |
| C12 | 3.380 | 2.495 | -0.503 |
| C13 | 1.914 | 2.282 | -0.186 |
| C14 | -2.960 | -1.106 | 0.669 |
| H15 | -4.730 | -2.582 | 0.309 |
| H16 | -3.142 | -4.100 | -1.005 |
| H17 | -0.001 | -0.456 | 1.609 |
| H18 | -1.989 | 1.329 | 0.354 |
| H19 | -0.601 | 2.065 | 1.288 |
| H20 | -0.416 | 0.365 | -1.190 |
| H21 | 1.962 | -1.060 | -0.329 |
| H22 | 4.595 | -0.554 | -0.381 |
| H23 | 3.890 | 3.473 | -0.382 |
| H24 | 1.298 | 3.169 | -0.476 |
| H25 | -3.619 | -0.514 | 1.435 |